**Isomers, calculated (isolated molecules, 298.15 K, ±0.3 kcal/mol)**

**C12H23F2N3O4S2**

| isomer | enthalpy above the lowest of these (kcal/mol) |
| --- | --- |
| CSC[C@@]1(C(C)(C)CS(N)(=O)=O)OCCCN1/C=N/OC(F)F | 0.0 |
| CSC[C@@]1(C(C)(C)CS(N)(=O)=O)OCCCN1/C=N\OC(F)F | 2.8 |

**C11H12O3**

| isomer | enthalpy above the lowest of these (kcal/mol) |
| --- | --- |
| COC(=O)C/C=C/Oc1ccccc1 | 1.3 |
| COC(=O)C/C=C\Oc1ccccc1 | 0.0 |